# Bond dissociation enthalpy by substituent, calculated (isolated molecules, 298.15 K, ±2 kJ/mol)

substituent,molecule,product,bond dissociation enthalpy (kJ/mol)
carbamoyl,NC(=O)c1ccc2nc(N)[nH]c2c1,NC(=O)c1[c]cc2nc(N)[nH]c2c1 + [H],464
tert-butyl,CC(C)(C)c1ccc2nc(N)[nH]c2c1,CC(C)(C)c1[c]cc2nc(N)[nH]c2c1 + [H],467
cyclopropyl,Nc1nc2ccc(C3CC3)cc2[nH]1,Nc1nc2c[c]c(C3CC3)cc2[nH]1 + [H],470
methylthio,CSc1ccc2nc(N)[nH]c2c1,CSc1[c]cc2nc(N)[nH]c2c1 + [H],471
methoxy,COc1ccc2nc(N)[nH]c2c1,COc1[c]cc2nc(N)[nH]c2c1 + [H],472
H,Nc1nc2ccccc2[nH]1,Nc1nc2c[c]ccc2[nH]1 + [H],473
mercapto,Nc1nc2ccc(S)cc2[nH]1,Nc1nc2c[c]c(S)cc2[nH]1 + [H],474
trifluoromethyl,Nc1nc2ccc(C(F)(F)F)cc2[nH]1,Nc1nc2c[c]c(C(F)(F)F)cc2[nH]1 + [H],478

substituent,molecule,product,bond dissociation enthalpy (kJ/mol)
vinyl,C#CC(C=C)NC(=O)c1ccccc1,C#C[C](C=C)NC(=O)c1ccccc1 + [H],320
cyano,C#CC(C#N)NC(=O)c1ccccc1,C#C[C](C#N)NC(=O)c1ccccc1 + [H],330
nitro,C#CC(NC(=O)c1ccccc1)[N+](=O)[O-],C#C[C](NC(=O)c1ccccc1)[N+](=O)[O-] + [H],345
dimethylamino,C#CC(NC(=O)c1ccccc1)N(C)C,C#C[C](NC(=O)c1ccccc1)N(C)C + [H],348
methyl,C#CC(C)NC(=O)c1ccccc1,C#C[C](C)NC(=O)c1ccccc1 + [H],351
aminomethyl,C#CC(CN)NC(=O)c1ccccc1,C#C[C](CN)NC(=O)c1ccccc1 + [H],354
methoxy,C#CC(NC(=O)c1ccccc1)OC,C#C[C](NC(=O)c1ccccc1)OC + [H],359
acetoxy,C#CC(NC(=O)c1ccccc1)OC(C)=O,C#C[C](NC(=O)c1ccccc1)OC(C)=O + [H],374

substituent,molecule,product,bond dissociation enthalpy (kJ/mol)
carbamoyl,NC(=O)CCCCc1ccccc1,NC(=O)CC[CH]Cc1ccccc1 + [H],408
amino,NCCCCc1ccccc1,NCC[CH]Cc1ccccc1 + [H],413
carboxy,O=C(O)CCCCc1ccccc1,O=C(O)CC[CH]Cc1ccccc1 + [H],414
nitro,O=[N+]([O-])CCCCc1ccccc1,O=[N+]([O-])CC[CH]Cc1ccccc1 + [H],414
vinyl,C=CCCCCc1ccccc1,C=CCC[CH]Cc1ccccc1 + [H],415
cyclopropyl,c1ccc(CCCCC2CC2)cc1,[CH](CCC1CC1)Cc1ccccc1 + [H],415
chloro,ClCCCCc1ccccc1,ClCC[CH]Cc1ccccc1 + [H],416
fluoro,FCCCCc1ccccc1,FCC[CH]Cc1ccccc1 + [H],416